**Enthalpies of isomers (computed, isolated molecules, 298.15 K)**

C10H17N (±2 kJ/mol)

{"isomer": "C1CN[C@H]2[C@H](C1)C[C@@H]1CC[C@@H]12", "enthalpy_above_the_lowest_of_these_kj_per_mol": 0.0}
{"isomer": "C1C[C@H]2[C@H]3CC[C@H]3CN[C@H]2C1", "enthalpy_above_the_lowest_of_these_kj_per_mol": 4.8}

C10H15NO (±0.9 kJ/mol)

{"isomer": "C#C[C@H]1C[C@H](N(C)C)CCC1=O", "enthalpy_above_the_lowest_of_these_kj_per_mol": 0.0}
{"isomer": "C#C[C@H]1C[C@@H](N(C)C)CCC1=O", "enthalpy_above_the_lowest_of_these_kj_per_mol": 4.3}

C12H10F6O5 (±1.4 kJ/mol)

{"isomer": "C=C[C@]1(OC(F)(F)F)CO[C@H](OC(F)(F)F)c2c1coc2OC", "enthalpy_above_the_lowest_of_these_kj_per_mol": 0.0}
{"isomer": "C=C[C@]1(OC(F)(F)F)CO[C@@H](OC(F)(F)F)c2c1coc2OC", "enthalpy_above_the_lowest_of_these_kj_per_mol": 5.0}

C13H15N3O2 (±3 kJ/mol)

{"isomer": "CC(=O)NCN(C)C(=O)Cc1ccc(C#N)cc1", "enthalpy_above_the_lowest_of_these_kj_per_mol": 0.0}
{"isomer": "Nc1ccc(C(=O)Nc2[nH]ccc2CCO)cc1", "enthalpy_above_the_lowest_of_these_kj_per_mol": 6.4}
{"isomer": "CC(=O)CCNC(=O)[C@H](N)c1ccc(C#N)cc1", "enthalpy_above_the_lowest_of_these_kj_per_mol": 16.1}
{"isomer": "CC(=O)C[C@H](N)C(=O)NCc1ccc(C#N)cc1", "enthalpy_above_the_lowest_of_these_kj_per_mol": 18.2}
{"isomer": "CC(C)(C)c1ncc(OC(=O)c2cc[nH]c2)cn1", "enthalpy_above_the_lowest_of_these_kj_per_mol": 49.7}
{"isomer": "Nc1ccc([C@H](N)C(=O)NCc2ccco2)cc1", "enthalpy_above_the_lowest_of_these_kj_per_mol": 69.1}
{"isomer": "COC(=O)c1ncc2c(c1NCC#N)CCCC2", "enthalpy_above_the_lowest_of_these_kj_per_mol": 70.4}
{"isomer": "CC(=O)NC#CCCc1cccc(NC(C)=O)n1", "enthalpy_above_the_lowest_of_these_kj_per_mol": 112.9}
{"isomer": "CC(C)NC(=O)c1cc2ccncc2cc1NO", "enthalpy_above_the_lowest_of_these_kj_per_mol": 128.0}
{"isomer": "CO[C@H]1COC[C@@H]1Nc1cccc2nccnc12", "enthalpy_above_the_lowest_of_these_kj_per_mol": 157.6}
{"isomer": "CC(=O)c1noc(/C=C/[C@H]2CCC[C@H](C#N)C2)n1", "enthalpy_above_the_lowest_of_these_kj_per_mol": 202.8}
{"isomer": "C[C@H]1COCO[C@@H]1Cc1cccc2cnnnc12", "enthalpy_above_the_lowest_of_these_kj_per_mol": 254.2}